Relaxed molecules: calculated positions (Å); atoms in the order of the SMILES, hydrogens last

C#CC1=C[C@H](c2ccc(N)cc2)C1:

atom,x (Å),y (Å),z (Å)
C1,-2.827,-4.498,-0.167
C2,-2.350,-3.415,-0.409
C3,-1.823,-2.124,-0.659
C4,-0.838,-1.643,-1.440
C5,-1.076,-0.196,-1.056
C6,0.044,0.547,-0.389
C7,0.251,1.902,-0.632
C8,1.266,2.606,0.005
C9,2.112,1.962,0.907
N10,3.100,2.675,1.595
C11,1.911,0.603,1.158
C12,0.895,-0.089,0.516
C13,-2.212,-0.759,-0.123
H14,-3.239,-5.455,0.037
H15,-0.127,-2.112,-2.106
H16,-1.480,0.404,-1.872
H17,-0.392,2.421,-1.332
H18,1.404,3.660,-0.199
H19,3.874,2.109,1.900
H20,3.423,3.497,1.113
H21,2.558,0.089,1.857
H22,0.763,-1.145,0.721
H23,-3.222,-0.429,-0.363
H24,-2.015,-0.609,0.937

CC[C@H](O)F:

atom,x (Å),y (Å),z (Å)
C1,0.082,-1.144,-0.914
C2,0.761,-0.106,-0.032
C3,-0.230,0.666,0.795
O4,-1.031,1.418,-0.040
F5,0.458,1.515,1.653
H6,0.819,-1.707,-1.482
H7,-0.489,-1.853,-0.314
H8,-0.600,-0.668,-1.614
H9,1.463,-0.580,0.653
H10,1.316,0.615,-0.632
H11,-0.824,0.017,1.444
H12,-1.722,1.828,0.484

C#C[C@H](O)CC:

atom,x (Å),y (Å),z (Å)
C1,-2.197,-0.283,1.242
C2,-1.405,-0.131,0.347
C3,-0.457,0.048,-0.762
O4,-0.800,-0.773,-1.870
C5,0.964,-0.313,-0.362
C6,1.511,0.591,0.731
H7,-2.894,-0.422,2.031
H8,-0.481,1.103,-1.057
H9,-1.743,-0.688,-2.025
H10,1.573,-0.242,-1.263
H11,0.972,-1.356,-0.044
H12,2.534,0.318,0.981
H13,0.910,0.518,1.636
H14,1.513,1.634,0.412